A distorted molecule, computed positions (nm) and forces (kJ/mol/nm, ±9). Atoms in the order of the SMILES, hydrogens last

# CS[C@H]1C(=O)OC[C@H]1S(C)(=O)=O

Energy above the relaxed shape: 44.3 kJ/mol

| atom | x (nm) | y (nm) | z (nm) | Fx (kJ/mol/nm) | Fy (kJ/mol/nm) | Fz (kJ/mol/nm) |
| --- | --- | --- | --- | --- | --- | --- |
| C1 | 0.1806 | -0.1436 | 0.2047 | 25 | -1 | 37 |
| S2 | 0.0249 | -0.0672 | 0.1553 | -4 | -42 | 22 |
| C3 | 0.0635 | -0.0415 | -0.0208 | 300 | -244 | -64 |
| C4 | 0.0751 | -0.1779 | -0.0878 | 4081 | -3539 | -149 |
| O5 | 0.1789 | -0.2585 | -0.0867 | -5117 | 3941 | -58 |
| O6 | -0.0408 | -0.2080 | -0.1506 | 784 | -164 | 256 |
| C7 | -0.1357 | -0.1015 | -0.1364 | -38 | 165 | 35 |
| C8 | -0.0502 | 0.0207 | -0.1012 | -22 | -68 | -66 |
| S9 | -0.1515 | 0.1490 | -0.0288 | -32 | 51 | 22 |
| C10 | -0.0344 | 0.2657 | 0.0322 | -2 | 7 | 10 |
| O11 | -0.2231 | 0.2084 | -0.1379 | 25 | -26 | 13 |
| O12 | -0.2229 | 0.0935 | 0.0821 | 1 | -8 | -8 |
| H13 | 0.1955 | -0.2387 | 0.1546 | -2 | -2 | -35 |
| H14 | 0.2644 | -0.0772 | 0.1842 | -14 | 0 | 2 |
| H15 | 0.1728 | -0.1592 | 0.3121 | -14 | 18 | -11 |
| H16 | 0.1575 | 0.0127 | -0.0295 | -20 | -9 | 6 |
| H17 | -0.2049 | -0.1254 | -0.0559 | 14 | -27 | 2 |
| H18 | -0.1888 | -0.0905 | -0.2303 | 21 | -33 | -1 |
| H19 | -0.0093 | 0.0648 | -0.1922 | 4 | -3 | -2 |
| H20 | 0.0273 | 0.3009 | -0.0500 | 0 | -2 | -6 |
| H21 | 0.0241 | 0.2185 | 0.1107 | 2 | 3 | 2 |
| H22 | -0.0936 | 0.3477 | 0.0725 | 6 | -14 | -8 |